Conformers, computed (gas phase, atoms numbered as in the SMILES, hydrogens last, machine-learned potential, ±0.1 kcal/mol)

**CN(C)[C@@H]1CC[C@@H]2CCN[C@H]2C1**

conformer	shape	energy above the lowest (kcal/mol)
1	C1-N2-C4-C5 177°; N2 on C4 axial; C8 on C7 equatorial; N10 on C11 equatorial	0.00
2	C1-N2-C4-C5 74°; N2 on C4 axial; C8 on C7 equatorial; N10 on C11 equatorial	3.96
3	C1-N2-C4-C5 -72°; N2 on C4 axial; C8 on C7 equatorial; N10 on C11 equatorial	4.38
4	C1-N2-C4-C5 -178°	4.77
5	C1-N2-C4-C5 60°	5.10

**CN(C)[C@@H]1CC[C@H]2CCN[C@H]2C1**

conformer	shape	energy above the lowest (kcal/mol)
1	C1-N2-C4-C5 50°; N2 on C4 equatorial; C8 on C7 equatorial; N10 on C11 axial	0.00
2	C1-N2-C4-C5 174°	2.85
3	C1-N2-C4-C5 178°	3.66
4	C1-N2-C4-C5 -59°	3.82
5	C1-N2-C4-C5 76°	3.99

**C=C(C)[C@@H](O)/C=C/P(C)C**

conformer	shape	energy above the lowest (kcal/mol)
1	C1-C2-C4-O5 118°; C2-C4-O5-H17 -57°; C2-C4-C6-C7 -119°; C6-C7-P8-C9 -128°	0.00
2	C1-C2-C4-O5 117°; C2-C4-O5-H17 -57°; C2-C4-C6-C7 -120°; C6-C7-P8-C9 129°	0.01
3	C1-C2-C4-O5 133°; C2-C4-O5-H17 176°; C2-C4-C6-C7 -109°; C6-C7-P8-C9 -127°	0.49
4	C1-C2-C4-O5 -12°; C2-C4-O5-H17 172°; C2-C4-C6-C7 111°; C6-C7-P8-C9 120°	0.57
5	C1-C2-C4-O5 -17°; C2-C4-O5-H17 -49°; C2-C4-C6-C7 107°; C6-C7-P8-C9 -121°	0.59

**NC(=O)[C@@H](Cl)CO**

conformer	shape	energy above the lowest (kcal/mol)
1	H8-N1-C2-O3 172°; N1-C2-C4-Cl5 24°; C2-C4-C6-O7 69°; C4-C6-O7-H13 -57°; hydrogen bond O7-H···O3 1.98 Å	0.00
2	H8-N1-C2-O3 7°; N1-C2-C4-Cl5 35°; C2-C4-C6-O7 -54°; C4-C6-O7-H13 71°; hydrogen bond O7-H···O3 2.23 Å	1.59
3	H8-N1-C2-O3 -3°; N1-C2-C4-Cl5 -7°; C2-C4-C6-O7 172°; C4-C6-O7-H13 64°	1.80
4	H8-N1-C2-O3 -2°; N1-C2-C4-Cl5 -85°; C2-C4-C6-O7 -66°; C4-C6-O7-H13 -65°; hydrogen bond N1-H···O7 2.05 Å	2.22

**CN(C)CC=C=CC(C)(C)C**

conformer	shape	energy above the lowest (kcal/mol)
1	C1-N2-C4-C5 -67°; N2-C4-C5-C6 127°; C6-C7-C8-C9 125°	0.00
2	C1-N2-C4-C5 -66°; N2-C4-C5-C6 126°; C6-C7-C8-C9 121°	0.00
3	C1-N2-C4-C5 -170°; N2-C4-C5-C6 -122°; C6-C7-C8-C9 1°	0.34
4	C1-N2-C4-C5 -68°; N2-C4-C5-C6 127°; C6-C7-C8-C9 -1°	0.34
5	C1-N2-C4-C5 -176°; N2-C4-C5-C6 104°; C6-C7-C8-C9 119°	1.78

**O=C(O)N(F)c1ccco1**

conformer	shape	energy above the lowest (kcal/mol)
1	O1-C2-O3-H11 178°; O1-C2-N4-F5 -166°; C2-N4-C6-C7 -32°	0.00
2	O1-C2-O3-H11 -1°; O1-C2-N4-F5 -165°; C2-N4-C6-C7 -40°	0.34
3	O1-C2-O3-H11 2°; O1-C2-N4-F5 12°; C2-N4-C6-C7 -43°	0.87